Calculated heats of reaction (isolated molecules, 298.15 K, machine-learned potential, ±0.5 kcal/mol)

{"reaction": "[N-]=[N+]=NCF + C#C (acetylene) → FCn1ccnn1", "type": "addition of acetylene to the azide", "reaction_enthalpy_kcal_per_mol": -63.9, "delta_g_kcal_per_mol": -51.4}
{"reaction": "[N-]=[N+]=NCF + ClCl (chlorine) → [N-]=[N+]=NC(F)Cl + Cl (hydrogen chloride)", "type": "chlorination of a saturated carbon", "reaction_enthalpy_kcal_per_mol": -29.8, "delta_g_kcal_per_mol": -29.2}